Conformers, calculated (isolated molecules, atoms numbered as in the SMILES, hydrogens last, from a machine-learned potential, ±0.4 kJ/mol)

O=COCc1cnnnc1

| conformer | shape | ΔE (kJ/mol) |
| --- | --- | --- |
| 1 | O1-C2-O3-C4 0°; C2-O3-C4-C5 82°; O3-C4-C5-C6 83° | 0.00 |
| 2 | O1-C2-O3-C4 0°; C2-O3-C4-C5 -180°; O3-C4-C5-C6 -2° | 2.51 |
| 3 | O1-C2-O3-C4 0°; C2-O3-C4-C5 -180°; O3-C4-C5-C6 90° | 4.13 |
| 4 | O1-C2-O3-C4 -175°; C2-O3-C4-C5 95°; O3-C4-C5-C6 9° | 25.35 |
| 5 | O1-C2-O3-C4 -176°; C2-O3-C4-C5 103°; O3-C4-C5-C6 -4° | 25.54 |

O=CON(CCO)c1nn[nH]n1

| conformer | shape | ΔE (kJ/mol) |
| --- | --- | --- |
| 1 | O1-C2-O3-N4 -5°; C2-O3-N4-C5 109°; O3-N4-C5-C6 -72°; N4-C5-C6-O7 -60°; C5-C6-O7-H18 67°; hydrogen bond O7-H···O1 2.14 Å | 0.00 |
| 2 | O1-C2-O3-N4 -7°; C2-O3-N4-C5 109°; O3-N4-C5-C6 -71°; N4-C5-C6-O7 -59°; C5-C6-O7-H18 68°; hydrogen bond O7-H···O1 2.12 Å | 0.38 |
| 3 | O1-C2-O3-N4 3°; C2-O3-N4-C5 -110°; O3-N4-C5-C6 129°; N4-C5-C6-O7 -63°; C5-C6-O7-H18 55°; hydrogen bond O7-H···O1 2.17 Å | 7.11 |
| 4 | O1-C2-O3-N4 -180°; C2-O3-N4-C5 -134°; O3-N4-C5-C6 75°; N4-C5-C6-O7 63°; C5-C6-O7-H18 -49° | 11.69 |
| 5 | O1-C2-O3-N4 -179°; C2-O3-N4-C5 128°; O3-N4-C5-C6 54°; N4-C5-C6-O7 -79°; C5-C6-O7-H18 60° | 11.92 |

O=CO/N=C(/NO)c1cccc(/C=N/c2ccccc2)c1

| conformer | shape | ΔE (kJ/mol) |
| --- | --- | --- |
| 1 | O1-C2-O3-N4 -179°; C2-O3-N4-C5 -178°; N4-C5-N6-O7 125°; C5-N6-O7-H24 119°; N4-C5-C8-C9 -40° | 0.00 |
| 2 | O1-C2-O3-N4 -179°; C2-O3-N4-C5 -179°; N4-C5-N6-O7 123°; C5-N6-O7-H24 121°; N4-C5-C8-C9 -42° | 1.67 |
| 3 | O1-C2-O3-N4 -180°; C2-O3-N4-C5 -178°; N4-C5-N6-O7 125°; C5-N6-O7-H24 121°; N4-C5-C8-C9 136° | 3.49 |
| 4 | O1-C2-O3-N4 179°; C2-O3-N4-C5 172°; N4-C5-N6-O7 -8°; C5-N6-O7-H24 -8°; N4-C5-C8-C9 -134°; hydrogen bond O7-H···N4 1.97 Å | 4.10 |
| 5 | O1-C2-O3-N4 179°; C2-O3-N4-C5 179°; N4-C5-N6-O7 -19°; C5-N6-O7-H24 102°; N4-C5-C8-C9 48° | 6.05 |

O=CO/N=C(/NO)c1cccc(/C=N\c2ccccc2)c1

| conformer | shape | ΔE (kJ/mol) |
| --- | --- | --- |
| 1 | O1-C2-O3-N4 179°; C2-O3-N4-C5 176°; N4-C5-N6-O7 -125°; C5-N6-O7-H24 -123°; N4-C5-C8-C9 38° | 0.00 |
| 2 | O1-C2-O3-N4 180°; C2-O3-N4-C5 -179°; N4-C5-N6-O7 125°; C5-N6-O7-H24 122°; N4-C5-C8-C9 136° | 10.29 |
| 3 | O1-C2-O3-N4 180°; C2-O3-N4-C5 -178°; N4-C5-N6-O7 14°; C5-N6-O7-H24 4°; N4-C5-C8-C9 55°; hydrogen bond O7-H···N4 1.99 Å | 13.05 |
| 4 | O1-C2-O3-N4 178°; C2-O3-N4-C5 173°; N4-C5-N6-O7 -13°; C5-N6-O7-H24 -4°; N4-C5-C8-C9 104°; hydrogen bond O7-H···N4 1.99 Å | 17.49 |

O=CO/N=C(\NO)c1cccc(/C=N/c2ccccc2)c1

| conformer | shape | ΔE (kJ/mol) |
| --- | --- | --- |
| 1 | O1-C2-O3-N4 -180°; C2-O3-N4-C5 179°; N4-C5-N6-O7 -141°; C5-N6-O7-H24 -122°; N4-C5-C8-C9 41° | 0.00 |
| 2 | O1-C2-O3-N4 -179°; C2-O3-N4-C5 -180°; N4-C5-N6-O7 -142°; C5-N6-O7-H24 -123°; N4-C5-C8-C9 41° | 0.28 |
| 3 | O1-C2-O3-N4 180°; C2-O3-N4-C5 -177°; N4-C5-N6-O7 141°; C5-N6-O7-H24 122°; N4-C5-C8-C9 136° | 0.73 |
| 4 | O1-C2-O3-N4 -180°; C2-O3-N4-C5 -179°; N4-C5-N6-O7 52°; C5-N6-O7-H24 -86°; N4-C5-C8-C9 -140° | 10.17 |

O=CO/N=C(\NO)c1cccc(/C=N\c2ccccc2)c1

| conformer | shape | ΔE (kJ/mol) |
| --- | --- | --- |
| 1 | O1-C2-O3-N4 -180°; C2-O3-N4-C5 -180°; N4-C5-N6-O7 141°; C5-N6-O7-H24 122°; N4-C5-C8-C9 -38° | 0.00 |
| 2 | O1-C2-O3-N4 179°; C2-O3-N4-C5 -175°; N4-C5-N6-O7 148°; C5-N6-O7-H24 113°; N4-C5-C8-C9 36° | 11.34 |
| 3 | O1-C2-O3-N4 179°; C2-O3-N4-C5 -176°; N4-C5-N6-O7 141°; C5-N6-O7-H24 122°; N4-C5-C8-C9 139° | 15.67 |
| 4 | O1-C2-O3-N4 179°; C2-O3-N4-C5 -178°; N4-C5-N6-O7 141°; C5-N6-O7-H24 123°; N4-C5-C8-C9 139° | 16.72 |